## Calculated vibrations (isolated molecules, harmonic)

### CC(C)(C)[C@H]1O[C@H]1B(O)O, C6H13BO3

Harmonic vibrations (cm^-1): 42, 72, 130, 157, 215, 240, 250, 275, 312, 324, 357, 381, 396, 481, 492, 537, 584, 650, 662, 716, 810, 837, 924, 944, 954, 962, 962, 1027, 1042, 1051, 1052, 1104, 1157, 1244, 1259, 1267, 1309, 1339, 1399, 1401, 1417, 1432, 1454, 1485, 1488, 1493, 1496, 1512, 1516, 1532, 3026, 3029, 3038, 3083, 3099, 3103, 3106, 3107, 3111, 3114, 3129, 3824, 3853
Zero-point energy: 513.0 kJ/mol
Entropy at 298.15 K (vibrations below 60 cm^-1 counted as 60): 429.3 J/(mol K)
Rotational constants (GHz): 2.086, 0.911, 0.843

### CC(C)(C)[C@H]1O[C@@H]1B(O)O, C6H13BO3

Harmonic vibrations (cm^-1): 51, 88, 95, 146, 207, 235, 247, 266, 290, 310, 351, 382, 397, 464, 518, 539, 566, 662, 685, 769, 814, 866, 913, 946, 954, 961, 964, 1027, 1042, 1050, 1065, 1108, 1161, 1235, 1252, 1266, 1291, 1329, 1395, 1401, 1407, 1426, 1450, 1487, 1491, 1493, 1498, 1511, 1513, 1532, 3026, 3029, 3038, 3082, 3102, 3105, 3108, 3112, 3115, 3123, 3161, 3790, 3857
Zero-point energy: 513.0 kJ/mol
Entropy at 298.15 K (vibrations below 60 cm^-1 counted as 60): 433.4 J/(mol K)
Rotational constants (GHz): 2.488, 0.723, 0.672

### OCC/C=C\P, C4H9OP

Harmonic vibrations (cm^-1): 62, 85, 135, 205, 256, 366, 400, 492, 519, 661, 717, 851, 870, 881, 926, 990, 1012, 1090, 1101, 1119, 1194, 1222, 1270, 1343, 1382, 1395, 1430, 1486, 1520, 1658, 2419, 2430, 3006, 3039, 3092, 3108, 3132, 3160, 3802
Zero-point energy: 321.9 kJ/mol
Entropy at 298.15 K (vibrations below 60 cm^-1 counted as 60): 366.8 J/(mol K)
Rotational constants (GHz): 4.688, 1.602, 1.394

### C1NC[C@H]2OCS[C@H]2O1, C5H9NO2S

Harmonic vibrations (cm^-1): 93, 159, 206, 298, 324, 382, 402, 518, 583, 619, 738, 769, 828, 846, 863, 900, 939, 974, 1012, 1040, 1048, 1094, 1126, 1173, 1196, 1219, 1243, 1278, 1326, 1333, 1354, 1364, 1381, 1388, 1414, 1480, 1507, 1510, 1519, 2998, 3006, 3028, 3036, 3048, 3115, 3139, 3145, 3529
Zero-point energy: 391.7 kJ/mol
Entropy at 298.15 K (vibrations below 60 cm^-1 counted as 60): 361.5 J/(mol K)
Rotational constants (GHz): 2.670, 1.277, 1.001

### COC(=O)C(=O)CC=O, C5H6O4

Harmonic vibrations (cm^-1): 38, 74, 107, 125, 152, 166, 199, 324, 352, 421, 538, 580, 671, 740, 838, 874, 916, 992, 1041, 1149, 1185, 1217, 1237, 1325, 1370, 1414, 1438, 1482, 1498, 1505, 1774, 1779, 1799, 2962, 3060, 3070, 3118, 3154, 3191
Zero-point energy: 286.4 kJ/mol
Entropy at 298.15 K (vibrations below 60 cm^-1 counted as 60): 408.1 J/(mol K)
Rotational constants (GHz): 2.597, 1.232, 1.044

### COC[C@H]1C[N@]1S, C4H9NOS

Harmonic vibrations (cm^-1): 81, 92, 148, 236, 254, 301, 350, 370, 408, 513, 634, 814, 883, 952, 989, 1001, 1027, 1076, 1120, 1145, 1157, 1187, 1190, 1232, 1259, 1320, 1373, 1444, 1479, 1492, 1503, 1508, 1517, 2585, 2996, 3010, 3075, 3090, 3118, 3134, 3144, 3213
Zero-point energy: 343.5 kJ/mol
Entropy at 298.15 K (vibrations below 60 cm^-1 counted as 60): 373.5 J/(mol K)
Rotational constants (GHz): 3.663, 1.404, 1.095